**Molecules in contact, computed (isolated molecules, best geometry found, against the relaxed molecules far apart, from a machine-learned potential, ±0.1 kcal/mol)**

{"pair": "CO/C=C(/C)O with c1cc[nH]c1 (pyrrole)", "interaction_energy_kcal_per_mol": -6.7, "closest_contact": "O···H 2.15 Å"}
{"pair": "OO (hydrogen peroxide) with NN (hydrazine)", "interaction_energy_kcal_per_mol": -10.2, "closest_contact": "H···N 1.85 Å"}

24
CO/C=C(/C)O and c1cc[nH]c1, interaction energy -6.7 kcal/mol
C 1.118 -1.023 1.766
O 0.023 -1.731 1.191
C -1.145 -1.010 1.200
C -1.892 -0.994 0.096
C -3.210 -0.330 -0.057
O -1.451 -1.627 -1.042
H 1.960 -1.708 1.776
H 1.364 -0.140 1.175
H 0.879 -0.727 2.789
H -1.435 -0.524 2.122
H -3.985 -1.061 -0.285
H -3.478 0.194 0.857
H -3.181 0.387 -0.878
H -0.662 -2.119 -0.779
C 2.701 1.331 -1.023
C 1.800 2.246 -0.416
C 0.529 1.763 -0.620
N 0.630 0.601 -1.332
C 1.946 0.324 -1.578
H 3.774 1.404 -1.058
H 2.051 3.154 0.105
H -0.429 2.145 -0.317
H -0.141 -0.003 -1.565
H 2.236 -0.553 -2.127

10
OO and NN, interaction energy -10.2 kcal/mol
O -1.316 -1.395 0.737
O -0.028 -1.984 0.402
H -1.866 -1.791 0.054
H 0.431 -1.185 0.065
N 0.984 0.537 -0.333
N -0.245 1.279 -0.370
H 1.465 0.703 -1.205
H 1.590 0.850 0.417
H -0.899 0.779 0.217
H -0.116 2.206 0.014